Computed positions (nm), relaxed positions (nm), forces (kJ/mol/nm, ±9) and work on the way back, half of force times distance (kJ/mol), a distorted molecule. Atoms in the order of the SMILES, hydrogens last

**FC(F)(F)C/C=C/c1ccncc1**

| atom | x (nm) | y (nm) | z (nm) | x0 (nm) | y0 (nm) | z0 (nm) | Fx (kJ/mol/nm) | Fy (kJ/mol/nm) | Fz (kJ/mol/nm) | work (kJ/mol) |
| --- | --- | --- | --- | --- | --- | --- | --- | --- | --- | --- |
| F1 | -0.0829 | -0.2024 | 0.4222 | -0.0834 | -0.2009 | 0.4277 | -27 | -254 | 3825 | 10.3 |
| C2 | -0.0754 | -0.1850 | 0.2984 | -0.0769 | -0.1859 | 0.2949 | -251 | 795 | -3844 | 6.6 |
| F3 | -0.2001 | -0.1604 | 0.2525 | -0.2005 | -0.1598 | 0.2517 | -152 | 423 | 48 | 0.1 |
| F4 | -0.0420 | -0.2998 | 0.2420 | -0.0409 | -0.3043 | 0.2434 | 561 | -1283 | -438 | 2.9 |
| C5 | 0.0219 | -0.0769 | 0.2553 | 0.0205 | -0.0771 | 0.2573 | -946 | 208 | 1074 | 1.7 |
| C6 | 0.0316 | -0.0621 | 0.1092 | 0.0332 | -0.0611 | 0.1092 | 364 | 200 | -293 | 0.4 |
| C7 | 0.0059 | 0.0530 | 0.0466 | 0.0039 | 0.0529 | 0.0459 | -1021 | 843 | 105 | 0.9 |
| C8 | 0.0116 | 0.0761 | -0.0991 | 0.0137 | 0.0760 | -0.0986 | 307 | 327 | 777 | 0.5 |
| C9 | 0.0733 | -0.0146 | -0.1851 | 0.0725 | -0.0138 | -0.1878 | -62 | 550 | -2152 | 3.2 |
| C10 | 0.0769 | 0.0198 | -0.3236 | 0.0762 | 0.0176 | -0.3229 | -534 | 307 | 2021 | 0.6 |
| N11 | 0.0251 | 0.1360 | -0.3716 | 0.0265 | 0.1302 | -0.3751 | 1673 | -2805 | -1929 | 12.7 |
| C12 | -0.0290 | 0.2177 | -0.2903 | -0.0292 | 0.2160 | -0.2895 | -819 | 835 | 2933 | 0.5 |
| C13 | -0.0381 | 0.1962 | -0.1506 | -0.0376 | 0.1938 | -0.1525 | 265 | -786 | -919 | 1.9 |
| H14 | 0.1161 | -0.1038 | 0.3005 | 0.1160 | -0.1047 | 0.3022 | 384 | -2 | 109 | 0.1 |
| H15 | -0.0165 | 0.0136 | 0.3037 | -0.0139 | 0.0150 | 0.3040 | 305 | 35 | -172 | 0.4 |
| H16 | 0.0690 | -0.1483 | 0.0557 | 0.0672 | -0.1478 | 0.0539 | -74 | -8 | -138 | 0.2 |
| H17 | -0.0369 | 0.1392 | 0.1045 | -0.0321 | 0.1370 | 0.1042 | 568 | -880 | -413 | 2.4 |
| H18 | 0.1173 | -0.1083 | -0.1523 | 0.1160 | -0.1067 | -0.1539 | -115 | 203 | 11 | 0.2 |
| H19 | 0.1210 | -0.0499 | -0.3916 | 0.1217 | -0.0511 | -0.3931 | 152 | -24 | -490 | 0.4 |
| H20 | -0.0684 | 0.3057 | -0.3326 | -0.0689 | 0.3070 | -0.3323 | -441 | 1015 | -325 | 0.7 |
| H21 | -0.0853 | 0.2674 | -0.0864 | -0.0842 | 0.2677 | -0.0886 | -137 | 297 | 210 | -0.3 |

Sum of the work: 46.5 kJ/mol. Energy above the relaxed shape: 44.7 kJ/mol